Bond dissociation enthalpies, computed (isolated molecules, 298.15 K, ±0.5 kcal/mol)

O=CCOC[N+](=O)[O-]

bond	radicals formed	bond dissociation enthalpy (kcal/mol)
C-H	O=CCO[CH][N+](=O)[O-] + [H]	93.4
C-H	O=[C]COC[N+](=O)[O-] + [H]	89.5
C-O	[O]CC=O + [CH2][N+](=O)[O-]	86.3
C-H	O=C[CH]OC[N+](=O)[O-] + [H]	85.6
C-C	[CH]=O + [CH2]OC[N+](=O)[O-]	80.5
C-O	[CH2]C=O + [O]C[N+](=O)[O-]	77.9
C-N	[CH2]OCC=O + O=[N+][O-]	58.5

CC(C)C1CC(c2ccccc2)CCC1=O

bond	radicals formed	bond dissociation enthalpy (kcal/mol)
C-H	CC(C)C1CC(c2cc[c]cc2)CCC1=O + [H]	112.9
C-H	CC(C)C1CC(c2c[c]ccc2)CCC1=O + [H]	112.5
C-H	CC(C)C1CC(c2[c]cccc2)CCC1=O + [H]	111.9
C-C	CC(C)C1C[CH]CCC1=O + [c]1ccccc1	101.8
C-H	[CH2]C(C)C1CC(c2ccccc2)CCC1=O + [H]	101.2
C-H	CC(C)C1CC(c2ccccc2)[CH]CC1=O + [H]	98.5
C-H	CC(C)C1[CH]C(c2ccccc2)CCC1=O + [H]	98.1
C-H	C[C](C)C1CC(c2ccccc2)CCC1=O + [H]	96.9
C-H	CC(C)C1CC(c2ccccc2)C[CH]C1=O + [H]	91.3
C-H	CC(C)C1C[C](c2ccccc2)CCC1=O + [H]	88.4
C-H	CC(C)[C]1CC(c2ccccc2)CCC1=O + [H]	87.8
C-C	[CH3] + C[CH]C1CC(c2ccccc2)CCC1=O	87.4
C-C	C[CH]C + O=C1[CH]CC(c2ccccc2)CC1	78.3